Computed reaction energies (isolated molecules, 298.15 K, machine-learned potential, ±2 kJ/mol):

reaction,reaction enthalpy (kJ/mol),Gibbs energy of reaction (kJ/mol)
C#CC1CCN(Cl)C1 + [H][H] = C=CC1CCN(Cl)C1,-171,-135
C#CC1CCN(Cl)C1 + ClCl = C#CC1CN(Cl)CC1Cl + Cl,-118,-115
C#CC1CCN(F)C1 + C = C#C + CC1CCN(F)C1,28,28
C#CC1CCN(F)C1 + [H][H] = C=CC1CCN(F)C1,-170,-133
C#CC1CCN(N)C1 + C = C#C + CC1CCN(N)C1,28,28
C#CC1CCN(N)C1 + [H][H] = C=CC1CCN(N)C1,-170,-133
C#CC1CCN(O)C1 + ClCl = C#CC1CN(O)CC1Cl + Cl,-119,-116
C#CC1CCN(O)C1 + C = C#C + CC1CCN(O)C1,30,30
C#CC1CCN(S)C1 + C = C#C + CC1CCN(S)C1,27,27
C#CC1CCN(S)C1 + [H][H] = C=CC1CCN(S)C1,-170,-133
C#CC1CCNC1 + ClCl = C#CC1CCNC1Cl + Cl,-148,-146
C#CC1CCNC1 + C = C#C + CC1CCNC1,31,31